# Enthalpies of isomers (computed, gas phase, 298.15 K)

## C12H13Cl (±0.6 kcal/mol)

| isomer | relative enthalpy (kcal/mol) |
| --- | --- |
| Cc1ccc(/C=C/C=C/CCl)cc1 | 0.0 |
| Clc1ccc(/C=C/CC2CC2)cc1 | 13.6 |
| Cc1ccc(C=C=CCCCl)cc1 | 14.7 |
| ClCCC=C=CCc1ccccc1 | 18.6 |
| ClCC=C=CCCc1ccccc1 | 18.9 |

## C10H16ClN (±0.2 kcal/mol)

| isomer | relative enthalpy (kcal/mol) |
| --- | --- |
| CC(C)[C@@H]1C[C@@H](C#N)CC[C@@H]1Cl | 0.0 |
| CC(C)[C@@H]1C[C@H](C#N)CC[C@@H]1Cl | 0.7 |
| CC(C)[C@@H]1C[C@H](C#N)CC[C@H]1Cl | 1.2 |
| CC(C)[C@@H]1C[C@@H](C#N)CC[C@H]1Cl | 1.2 |

## C6H13ClN2O (±0.5 kcal/mol)

| isomer | relative enthalpy (kcal/mol) |
| --- | --- |
| CC(C)[C@@H](N)C(=O)NCCl | 0.0 |
| CN(C)N1CCO[C@@H](Cl)C1 | 55.7 |
| CN(C)[C@@H]1CN(Cl)CCO1 | 57.6 |

## C11H12O4S (±0.3 kcal/mol)

| isomer | relative enthalpy (kcal/mol) |
| --- | --- |
| CS(=O)(=O)[C@@H]1C[C@@H](c2ccccc2)C(=O)O1 | 0.0 |
| CS(=O)(=O)[C@@H]1C[C@H](c2ccccc2)C(=O)O1 | 1.5 |

## C12H14O2S (±0.2 kcal/mol)

| isomer | relative enthalpy (kcal/mol) |
| --- | --- |
| C[S@@](=O)C1=CCC[C@H]1Oc1ccccc1 | 0.0 |
| C[S@@](=O)C1=CCC[C@@H]1Oc1ccccc1 | 0.5 |

## C9H13F3O2 (±0.6 kcal/mol)

| isomer | relative enthalpy (kcal/mol) |
| --- | --- |
| O=C(O)C[C@H]1CC[C@H](C(F)(F)F)CC1 | 0.0 |
| FC(F)(F)O[C@@H]1CC[C@H]2OCCC[C@H]21 | 29.2 |
| C[C@@H](CC(F)(F)F)OC(=O)CC1CC1 | 35.3 |
| O=C(CC1CCC1)C[C@@H](O)C(F)(F)F | 45.7 |

## C15H25NO (±0.7 kcal/mol)

| isomer | relative enthalpy (kcal/mol) |
| --- | --- |
| O=C(CC1CCCC1)[C@@]12CCCC[C@@H]1CNC2 | 0.0 |
| CC(C)OCc1ccc(CN)cc1C(C)(C)C | 8.1 |
| C=C[C@@]12CCC[C@@H](N)CC[C@H]1CC[C@H](C=O)C2 | 18.4 |
| C[C@@H]1CCC[C@@H]2CCC[C@@]23CC[C@H](/C=N/O)[C@@H]13 | 30.1 |
| CC(=O)C1(/C=N/C2CCCCCCC2)CCC1 | 31.8 |
| C#C[C@@H]1C[C@@H]2[C@@H](C(C)(C)C)CO[C@]2(N(C)C)C1 | 46.4 |

## C14H21NO2 (±0.3 kcal/mol)

| isomer | relative enthalpy (kcal/mol) |
| --- | --- |
| C[C@@H]1CO[C@@H](CCO)[C@@H]1[C@@H](C)c1ccccn1 | 0.0 |
| C[C@@H]1CO[C@@H](CCO)[C@H]1[C@@H](C)c1ccccn1 | 0.3 |
| C[C@@H]1CO[C@@H](CCO)[C@H]1[C@H](C)c1ccccn1 | 0.4 |
| C[C@@H]1CO[C@H](CCO)[C@@H]1[C@@H](C)c1ccccn1 | 1.1 |